Calculated bond dissociation enthalpies (gas phase, 298.15 K, ±1.9 kJ/mol):

**N#Cc1c[nH]c(CO)n1**

| bond | radicals formed | bond dissociation enthalpy (kJ/mol) |
| --- | --- | --- |
| C-O | [CH2]c1nc(C#N)c[nH]1 + hydroxyl radical, [OH] | 348 |
| C-H | N#Cc1c[nH]c([CH]O)n1 + hydrogen atom, [H] | 356 |
| N-H | N#CC1=C[N]C(CO)=N1 + hydrogen atom, [H] | 406 |
| O-H | N#Cc1c[nH]c(C[O])n1 + hydrogen atom, [H] | 442 |
| C-C | N#Cc1c[nH][c]n1 + [CH2]O | 451 |
| C-H | N#Cc1[c][nH]c(CO)n1 + hydrogen atom, [H] | 510 |
| C-C | [C]#N + OCc1n[c]c[nH]1 | 581 |

**N#Cc1c[nH]c(Cc2ccccc2)n1**

| bond | radicals formed | bond dissociation enthalpy (kJ/mol) |
| --- | --- | --- |
| C-H | N#Cc1c[nH]c([CH]c2ccccc2)n1 + hydrogen atom, [H] | 343 |
| C-C | [CH2]c1nc(C#N)c[nH]1 + phenyl radical, [c]1ccccc1 | 389 |
| N-H | N#CC1=C[N]C(Cc2ccccc2)=N1 + hydrogen atom, [H] | 406 |
| C-C | N#Cc1c[nH][c]n1 + benzyl radical, [CH2]c1ccccc1 | 418 |
| C-H | N#Cc1c[nH]c(Cc2[c]cccc2)n1 + hydrogen atom, [H] | 471 |
| C-H | N#Cc1c[nH]c(Cc2c[c]ccc2)n1 + hydrogen atom, [H] | 472 |
| C-H | N#Cc1c[nH]c(Cc2cc[c]cc2)n1 + hydrogen atom, [H] | 474 |
| C-H | N#Cc1[c][nH]c(Cc2ccccc2)n1 + hydrogen atom, [H] | 509 |
| C-C | [C]#N + [c]1c[nH]c(Cc2ccccc2)n1 | 581 |

**N#Cc1c[nH]c(Cl)n1**

| bond | radicals formed | bond dissociation enthalpy (kJ/mol) |
| --- | --- | --- |
| N-H | N#CC1=C[N]C(Cl)=N1 + hydrogen atom, [H] | 396 |
| C-Cl | N#Cc1c[nH][c]n1 + chlorine atom, [Cl] | 414 |
| C-H | N#Cc1[c][nH]c(Cl)n1 + hydrogen atom, [H] | 510 |
| C-C | [C]#N + Clc1n[c]c[nH]1 | 575 |

**N#Cc1c[nH]c(F)n1**

| bond | radicals formed | bond dissociation enthalpy (kJ/mol) |
| --- | --- | --- |
| N-H | N#CC1=C[N]C(F)=N1 + hydrogen atom, [H] | 388 |
| C-H | N#Cc1[c][nH]c(F)n1 + hydrogen atom, [H] | 512 |
| C-F | N#Cc1c[nH][c]n1 + fluorine atom, [F] | 541 |
| C-C | [C]#N + Fc1n[c]c[nH]1 | 577 |

**N#Cc1c[nH]c(N)n1**

| bond | radicals formed | bond dissociation enthalpy (kJ/mol) |
| --- | --- | --- |
| N-H | N#CC1=C[N]C(N)=N1 + hydrogen atom, [H] | 342 |
| N-H | N#Cc1c[nH]c([NH])n1 + hydrogen atom, [H] | 365 |
| C-N | N#Cc1c[nH][c]n1 + amino radical, [NH2] | 468 |
| C-H | N#Cc1[c][nH]c(N)n1 + hydrogen atom, [H] | 508 |
| C-C | [C]#N + Nc1n[c]c[nH]1 | 582 |

**N#Cc1c[nH]c(S)n1**

| bond | radicals formed | bond dissociation enthalpy (kJ/mol) |
| --- | --- | --- |
| S-H | N#Cc1c[nH]c([S])n1 + hydrogen atom, [H] | 329 |
| N-H | N#CC1=C[N]C(S)=N1 + hydrogen atom, [H] | 373 |
| C-S | N#Cc1c[nH][c]n1 + sulfanyl radical, [SH] | 386 |
| C-H | N#Cc1[c][nH]c(S)n1 + hydrogen atom, [H] | 510 |
| C-C | [C]#N + Sc1n[c]c[nH]1 | 578 |